## Vibrations, computed (isolated molecules, harmonic)

### CP(C)C1(N)C[C@@H]2CCCC[C@H]2C1, C11H22NP

Vibrational wavenumbers, cm⁻¹: 34, 68, 100, 161, 180, 197, 209, 228, 242, 254, 276, 291, 320, 326, 368, 379, 432, 448, 482, 501, 535, 585, 680, 714, 727, 793, 821, 842, 846, 856, 859, 863, 884, 907, 934, 952, 954, 961, 987, 1019, 1065, 1070, 1084, 1090, 1122, 1135, 1146, 1160, 1216, 1237, 1245, 1267, 1292, 1296, 1303, 1313, 1320, 1328, 1329, 1349, 1351, 1375, 1378, 1388, 1407, 1409, 1464, 1473, 1478, 1480, 1484, 1486, 1492, 1492, 1494, 1506, 1649, 2981, 2997, 3011, 3013, 3018, 3018, 3020, 3022, 3023, 3028, 3066, 3066, 3073, 3077, 3079, 3088, 3105, 3108, 3123, 3125, 3480, 3571
Zero-point energy: 8.647 eV
Entropy at 298.15 K (vibrations below 60 cm^-1 counted as 60): 485.4 J/(mol K)
Rotational constants (GHz): 1.532, 0.388, 0.361

### CP(C)[C@@]1(N)CC[C@]2(C)CCCC[C@@H]2O1, C12H24NOP

Vibrational wavenumbers, cm⁻¹: 49, 65, 89, 131, 158, 188, 199, 202, 223, 238, 246, 256, 278, 306, 321, 329, 349, 375, 377, 409, 422, 459, 475, 487, 533, 568, 618, 685, 703, 731, 734, 810, 828, 842, 856, 869, 876, 903, 908, 916, 929, 939, 965, 972, 992, 1006, 1027, 1033, 1064, 1067, 1075, 1109, 1134, 1180, 1187, 1196, 1211, 1262, 1270, 1285, 1297, 1304, 1309, 1322, 1324, 1360, 1366, 1374, 1385, 1392, 1392, 1404, 1410, 1419, 1466, 1474, 1478, 1480, 1483, 1489, 1493, 1494, 1501, 1504, 1508, 1512, 1664, 3000, 3015, 3023, 3027, 3028, 3031, 3032, 3034, 3036, 3038, 3060, 3075, 3076, 3082, 3089, 3096, 3102, 3112, 3117, 3121, 3126, 3127, 3483, 3569
Zero-point energy: 9.548 eV
Entropy at 298.15 K (vibrations below 60 cm^-1 counted as 60): 522.4 J/(mol K)
Rotational constants (GHz): 1.010, 0.368, 0.329

### CP(C)[C@@]1(N)CCC[C@@H]1C#N, C8H15N2P

Vibrational wavenumbers, cm⁻¹: 50, 78, 112, 132, 164, 191, 210, 223, 240, 270, 276, 308, 325, 356, 401, 435, 528, 560, 651, 690, 709, 728, 804, 824, 830, 862, 889, 909, 932, 938, 968, 993, 1018, 1046, 1050, 1070, 1139, 1218, 1226, 1264, 1283, 1312, 1322, 1326, 1334, 1340, 1347, 1372, 1466, 1472, 1481, 1482, 1489, 1494, 1516, 1655, 2286, 3022, 3028, 3040, 3059, 3074, 3085, 3097, 3107, 3111, 3122, 3130, 3138, 3141, 3493, 3585
Zero-point energy: 6.064 eV
Entropy at 298.15 K (vibrations below 60 cm^-1 counted as 60): 461.1 J/(mol K)
Rotational constants (GHz): 1.253, 0.917, 0.627

### CP(C)[C@@]1(N)CCc2cccnc2C1, C11H17N2P

Vibrational wavenumbers, cm⁻¹: 46, 56, 110, 133, 192, 197, 213, 223, 256, 258, 278, 286, 293, 337, 359, 420, 435, 458, 490, 523, 579, 602, 690, 720, 727, 738, 745, 801, 821, 830, 851, 874, 876, 904, 945, 959, 961, 972, 986, 997, 1041, 1063, 1086, 1128, 1141, 1182, 1210, 1218, 1260, 1272, 1286, 1301, 1309, 1326, 1332, 1373, 1376, 1391, 1464, 1466, 1472, 1474, 1480, 1483, 1485, 1492, 1494, 1624, 1637, 1650, 3021, 3022, 3024, 3029, 3042, 3071, 3077, 3087, 3108, 3108, 3126, 3130, 3168, 3172, 3207, 3494, 3586
Zero-point energy: 7.199 eV
Entropy at 298.15 K (vibrations below 60 cm^-1 counted as 60): 486.3 J/(mol K)
Rotational constants (GHz): 1.499, 0.366, 0.321

### CP(C)[C@@]1(N)O[C@@H]2O[C@H](CSc3cncnn3)C[C@@H](C#N)[C@H]2O1, C13H18N5O3PS

Vibrational wavenumbers, cm⁻¹: 16, 20, 43, 47, 66, 70, 86, 103, 128, 150, 165, 174, 191, 195, 223, 229, 244, 248, 262, 272, 302, 327, 338, 358, 381, 389, 390, 414, 442, 458, 467, 478, 499, 550, 595, 604, 636, 687, 697, 731, 736, 753, 770, 779, 787, 809, 830, 835, 854, 875, 887, 902, 919, 930, 948, 969, 980, 988, 1006, 1039, 1062, 1076, 1087, 1106, 1147, 1163, 1171, 1173, 1187, 1196, 1212, 1223, 1228, 1234, 1271, 1294, 1305, 1312, 1314, 1333, 1348, 1368, 1382, 1396, 1401, 1405, 1423, 1436, 1440, 1452, 1464, 1475, 1478, 1482, 1490, 1530, 1601, 1651, 2294, 2983, 3007, 3027, 3034, 3040, 3051, 3077, 3086, 3113, 3123, 3129, 3133, 3142, 3144, 3170, 3217, 3504, 3601
Zero-point energy: 8.645 eV
Entropy at 298.15 K (vibrations below 60 cm^-1 counted as 60): 659.1 J/(mol K)
Rotational constants (GHz): 0.447, 0.111, 0.109

### CP(C)[C@@]1(N)O[C@@H]2O[C@H](CSc3cncnn3)C[C@H](C#N)[C@@H]2O1, C13H18N5O3PS

Vibrational wavenumbers, cm⁻¹: 15, 29, 38, 49, 55, 64, 82, 95, 104, 157, 163, 170, 179, 193, 198, 213, 232, 245, 274, 292, 306, 314, 352, 364, 379, 398, 410, 441, 450, 460, 463, 469, 539, 552, 604, 615, 636, 677, 692, 716, 734, 769, 772, 781, 827, 831, 845, 871, 875, 894, 902, 911, 919, 941, 962, 971, 986, 987, 1006, 1015, 1020, 1062, 1069, 1092, 1118, 1128, 1159, 1171, 1180, 1188, 1218, 1224, 1234, 1257, 1279, 1303, 1311, 1316, 1320, 1331, 1340, 1349, 1360, 1374, 1387, 1397, 1409, 1422, 1425, 1441, 1463, 1470, 1480, 1483, 1487, 1532, 1600, 1646, 2297, 2958, 3028, 3029, 3038, 3039, 3066, 3071, 3082, 3117, 3128, 3129, 3129, 3139, 3147, 3169, 3218, 3486, 3595
Zero-point energy: 8.642 eV
Entropy at 298.15 K (vibrations below 60 cm^-1 counted as 60): 662.6 J/(mol K)
Rotational constants (GHz): 0.385, 0.129, 0.125